**Geometry and vibrations, computed (gas phase, Å, at the energy minimum)**

CSC/C(=N/O)SC, C4H9NOS2

Harmonic vibrations (cm^-1): 38, 59, 87, 126, 146, 168, 239, 252, 273, 340, 356, 417, 552, 626, 652, 720, 736, 767, 864, 973, 981, 983, 998, 1027, 1140, 1224, 1267, 1355, 1359, 1389, 1453, 1470, 1473, 1489, 1491, 1651, 3045, 3065, 3065, 3128, 3136, 3148, 3155, 3186, 3835
Zero-point energy: 346.3 kJ/mol
Entropy at 298.15 K (vibrations below 60 cm^-1 counted as 60): 430.3 J/(mol K)
Rotational constants (GHz): 2.050, 0.949, 0.810

17
CSC/C(=N/O)SC C4H9NOS2
O 2.282 -0.264 -0.588
C -1.135 -1.372 -0.127
H 2.997 -0.569 -0.026
C 0.756 1.789 -1.790
S -0.151 0.261 -2.120
H -1.079 -1.077 2.824
H -1.611 0.609 2.965
H 0.353 2.512 -2.494
C 0.089 -0.696 -0.666
S -2.164 -0.240 0.839
H 1.821 1.663 -1.938
H -1.762 -1.721 -0.946
C -1.136 -0.119 2.312
H -0.135 0.222 2.058
H -0.849 -2.223 0.490
N 1.174 -0.900 -0.016
H 0.551 2.124 -0.777

N#Cc1ccc([C@@H](Br)CCC(=O)O)cc1, C11H10BrNO2

Harmonic vibrations (cm^-1): 24, 32, 42, 56, 80, 125, 136, 163, 196, 262, 282, 289, 374, 406, 457, 471, 515, 533, 547, 567, 605, 633, 657, 668, 736, 753, 822, 838, 853, 861, 901, 975, 984, 991, 1040, 1043, 1112, 1130, 1159, 1197, 1199, 1221, 1226, 1238, 1272, 1313, 1327, 1334, 1359, 1406, 1433, 1448, 1465, 1471, 1547, 1613, 1660, 1809, 2281, 3047, 3064, 3098, 3109, 3143, 3188, 3189, 3211, 3212, 3769
Zero-point energy: 497.4 kJ/mol
Entropy at 298.15 K (vibrations below 60 cm^-1 counted as 60): 513.8 J/(mol K)
Rotational constants (GHz): 0.839, 0.220, 0.189

25
N#Cc1ccc([C@@H](Br)CCC(=O)O)cc1 C11H10BrNO2
H -1.652 0.124 -3.435
H 1.425 1.980 -0.158
H 0.084 0.914 -1.929
C 0.404 0.321 0.750
O -3.982 -0.805 -2.757
C 3.974 -0.262 2.926
C 0.500 -0.710 1.680
H -4.534 -1.550 -2.487
H 3.520 1.625 1.104
O -2.656 -1.761 -1.227
C 2.760 -0.066 2.187
C -0.853 0.467 -0.053
N 4.956 -0.420 3.519
C 2.673 0.974 1.256
H -0.347 -1.364 1.842
H 1.744 -1.708 3.123
H -0.174 -0.796 -1.601
C -2.850 -0.888 -2.035
C 1.671 -0.909 2.400
Br -1.591 2.276 0.191
C -0.632 0.193 -1.534
C 1.500 1.162 0.545
H -1.623 -0.188 0.341
C -1.895 0.222 -2.376
H -2.424 1.169 -2.271

CC(=O)C(=O)Cc1ccc(C(F)(F)F)cc1, C11H9F3O2

Harmonic vibrations (cm^-1): 8, 27, 32, 53, 60, 108, 121, 159, 215, 241, 300, 310, 361, 384, 406, 421, 427, 504, 531, 543, 584, 594, 607, 645, 686, 719, 756, 787, 835, 857, 868, 922, 979, 985, 995, 1038, 1039, 1087, 1092, 1131, 1178, 1190, 1207, 1209, 1224, 1295, 1319, 1338, 1353, 1358, 1402, 1450, 1467, 1471, 1474, 1558, 1630, 1666, 1763, 1768, 3056, 3082, 3128, 3148, 3176, 3185, 3196, 3211, 3214
Zero-point energy: 473.3 kJ/mol
Entropy at 298.15 K (vibrations below 60 cm^-1 counted as 60): 519.2 J/(mol K)
Rotational constants (GHz): 1.181, 0.236, 0.226

25
CC(=O)C(=O)Cc1ccc(C(F)(F)F)cc1 C11H9F3O2
C 0.760 -1.985 -3.315
H 0.192 -1.088 -3.563
C 1.039 -2.000 -1.845
C 1.999 -0.719 0.199
O 2.477 -0.116 -2.077
H -0.471 3.165 0.923
C 0.768 0.012 0.685
H 1.694 -1.926 -3.870
C -1.514 1.381 1.502
F -2.951 3.227 1.262
H 0.200 -2.873 -3.587
C 1.917 -0.858 -1.303
O 0.632 -2.844 -1.079
F -2.569 2.532 3.260
F -3.826 1.381 1.949
H 1.552 1.948 0.190
C 0.707 1.403 0.589
C -0.329 -0.685 1.185
H 2.897 -0.150 0.427
C -2.719 2.129 1.990
C -1.468 -0.004 1.599
H -0.293 -1.764 1.241
H 2.051 -1.705 0.654
C -0.428 2.088 0.998
H -2.316 -0.548 1.987

C=Cc1cccc2ccc(C)cc12, C13H12

Harmonic vibrations (cm^-1): 81, 92, 104, 151, 187, 223, 278, 307, 361, 412, 443, 463, 499, 522, 527, 599, 638, 708, 715, 728, 763, 802, 843, 869, 893, 911, 926, 937, 979, 989, 1016, 1020, 1045, 1055, 1066, 1106, 1164, 1182, 1222, 1227, 1272, 1290, 1328, 1357, 1407, 1411, 1418, 1448, 1477, 1489, 1492, 1509, 1549, 1626, 1640, 1672, 1681, 3036, 3100, 3127, 3148, 3162, 3168, 3176, 3185, 3186, 3190, 3202, 3242
Zero-point energy: 544.5 kJ/mol
Entropy at 298.15 K (vibrations below 60 cm^-1 counted as 60): 429.3 J/(mol K)
Rotational constants (GHz): 1.249, 0.687, 0.448

25
C=Cc1cccc2ccc(C)cc12 C13H12
C 0.742 3.505 0.489
H -3.177 -1.843 -1.789
C 1.501 -2.165 0.042
H -1.710 -3.126 -0.394
C -1.102 -1.104 -0.153
C 1.309 -0.769 0.167
H 1.106 3.870 1.450
H 3.061 2.111 0.653
H 1.304 4.020 -0.290
H -0.305 3.782 0.394
H -1.138 1.616 0.073
C -3.401 -1.052 -1.086
H -4.402 -0.646 -1.094
H 0.576 -4.061 -0.261
H -2.738 0.238 0.411
C 0.003 -0.224 0.068
C -0.152 1.183 0.171
C 0.918 2.018 0.381
H 3.397 -0.317 0.458
C -2.474 -0.580 -0.249
C -0.869 -2.459 -0.262
H 2.503 -2.564 0.122
C 2.404 0.106 0.382
C 2.214 1.456 0.489
C 0.431 -2.994 -0.173

CS(=O)(=O)[C@@]12CCCC[C@@H]1NCCC2, C10H19NO2S

Harmonic vibrations (cm^-1): 44, 112, 158, 176, 190, 208, 235, 266, 275, 292, 325, 340, 360, 380, 393, 434, 457, 488, 505, 540, 554, 609, 670, 751, 772, 806, 839, 861, 874, 899, 922, 929, 948, 966, 976, 1005, 1020, 1043, 1062, 1070, 1109, 1134, 1144, 1153, 1162, 1190, 1198, 1215, 1233, 1281, 1308, 1313, 1328, 1346, 1348, 1356, 1363, 1377, 1382, 1388, 1390, 1403, 1407, 1428, 1459, 1466, 1477, 1483, 1491, 1493, 1498, 1500, 1509, 1514, 2942, 2973, 3030, 3033, 3036, 3044, 3048, 3054, 3068, 3079, 3084, 3085, 3088, 3100, 3110, 3119, 3167, 3189, 3522
Zero-point energy: 767.8 kJ/mol
Entropy at 298.15 K (vibrations below 60 cm^-1 counted as 60): 462.6 J/(mol K)
Rotational constants (GHz): 0.849, 0.646, 0.498

33
CS(=O)(=O)[C@@]12CCCC[C@@H]1NCCC2 C10H19NO2S
C 0.573 -0.763 -2.187
S -2.105 -0.155 -0.192
H 1.125 -0.509 3.336
C 0.210 1.250 -0.027
O -2.323 -0.054 -1.610
C 1.550 1.128 1.998
H -0.484 1.929 0.489
H 1.418 -1.298 -0.294
C 1.161 -0.311 2.264
H 1.232 -1.476 -2.687
O -2.709 0.821 0.674
H -0.393 -0.803 -2.687
H -2.626 -1.875 1.368
H 1.937 2.233 0.327
H -0.435 -1.664 1.761
H 1.180 0.950 -3.344
C 0.422 -1.189 -0.727
H 2.171 0.652 -1.922
H -0.052 -2.171 -0.660
C 0.307 1.638 -1.500
C -2.725 -1.741 0.296
H -3.776 -1.702 0.018
C -0.210 -0.600 1.661
H -2.224 -2.528 -0.260
H 0.745 2.639 -1.557
N 1.549 1.327 0.557
C -0.320 -0.194 0.176
H 2.550 1.334 2.379
C 1.146 0.645 -2.298
H 0.845 1.800 2.512
H -0.962 -0.046 2.228
H -0.694 1.702 -1.925
H 1.919 -0.966 1.832